## Computed proton affinities of C#CCC(O)CC(=O)COC(C)=O (isolated molecules, 298.15 K, from a machine-learned potential, ±0.6 kcal/mol)

ion formed	atom	proton affinity (kcal/mol)
C#CCC(O)CC(=[OH+])COC(C)=O	O	208.1
C#CCC(O)CC(=O)COC(C)=[OH+]	O	205.5
C#CCC(O)CC(=O)C[OH+]C(C)=O	O	190.1